## Calculated electron affinities of radicals (isolated molecules, 298.15 K, ±0.03 eV)

| radical | anion | electron affinity (eV) |
| --- | --- | --- |
| CC(c1ccc2cc3nnccc3cc2c1)C1CC[N]CC1 | CC(c1ccc2cc3nnccc3cc2c1)C1CC[N-]CC1 | 1.224 |
| CC(c1cc[nH]n1)C(Cn1cnc([N+](=O)[O-])n1)B([O])O | CC(c1cc[nH]n1)C(Cn1cnc([N+](=O)[O-])n1)B([O-])O | 3.684 |
| CC(C1=N[N]C=C1)C(Cn1cnc([N+](=O)[O-])n1)B(O)O | CC(c1cc[n-]n1)C(Cn1cnc([N+](=O)[O-])n1)B(O)O | 4.028 |